Enthalpies of homolysis of CSc1cncc(F)c1, computed (gas phase, 298.15 K, ±0.5 kcal/mol)

bond: radicals formed; enthalpy of homolysis (kcal/mol)
C-S: [CH3] + Fc1cncc([S])c1; 68.4
C-S: C[S] + Fc1c[c]cnc1; 86.3
C-H: [CH2]Sc1cncc(F)c1 + [H]; 94.4
C-H: CSc1[c]ncc(F)c1 + [H]; 107.4
C-H: CSc1cn[c]c(F)c1 + [H]; 108.8
C-H: CSc1[c]c(F)cnc1 + [H]; 114.4
C-F: CSc1c[c]cnc1 + [F]; 125.3